Calculated positions (Å), molecules relaxed and distorted. Atoms in the order of the SMILES, hydrogens last

**C=C[C@H](OC/C=C\Cl)c1ccc(F)cc1**

Relaxed:
atom x y z
C1 1.919 2.720 0.730
C2 1.131 2.128 -0.164
C3 0.172 1.017 0.141
O4 0.248 0.723 1.526
C5 -0.804 -0.118 1.972
C6 -2.099 0.628 2.042
C7 -3.245 0.296 1.456
Cl8 -3.460 -1.112 0.476
C9 0.474 -0.206 -0.701
C10 -0.430 -0.666 -1.652
C11 -0.147 -1.792 -2.421
C12 1.048 -2.447 -2.206
F13 1.331 -3.540 -2.936
C14 1.970 -2.021 -1.262
C15 1.675 -0.891 -0.513
H16 1.900 2.425 1.768
H17 2.594 3.509 0.433
H18 1.159 2.427 -1.206
H19 -0.843 1.355 -0.108
H20 -0.512 -0.442 2.970
H21 -0.895 -1.002 1.337
H22 -2.098 1.543 2.623
H23 -4.146 0.882 1.552
H24 -1.370 -0.149 -1.791
H25 -0.838 -2.164 -3.163
H26 2.892 -2.568 -1.133
H27 2.376 -0.534 0.227

0.498 eV higher:
atom x y z
C1 1.916 2.714 0.742
C2 1.129 2.126 -0.206
C3 0.182 0.994 0.130
O4 0.272 0.698 1.530
C5 -0.761 -0.123 1.949
C6 -2.066 0.638 2.050
C7 -3.253 0.326 1.436
Cl8 -3.465 -1.101 0.480
C9 0.469 -0.190 -0.698
C10 -0.421 -0.677 -1.620
C11 -0.120 -1.790 -2.418
C12 1.033 -2.434 -2.217
F13 1.319 -3.561 -2.919
C14 1.967 -2.052 -1.246
C15 1.664 -0.912 -0.532
H16 1.933 2.451 1.782
H17 2.568 3.517 0.456
H18 1.153 2.426 -1.221
H19 -0.830 1.406 -0.117
H20 -0.514 -0.450 2.946
H21 -0.896 -1.042 1.342
H22 -2.115 1.484 2.594
H23 -4.150 0.896 1.548
H24 -1.358 -0.103 -1.790
H25 -0.854 -2.173 -3.178
H26 2.906 -2.581 -1.126
H27 2.352 -0.558 0.228

**CS(=O)(=O)/C=C(\C(=O)O)C1CC1**

1.412 eV higher:
atom x y z
C1 0.916 -0.603 -2.769
S2 1.816 0.307 -1.555
O3 2.999 -0.126 -1.524
O4 1.557 1.701 -1.767
C5 1.076 -0.168 -0.027
C6 -0.013 0.414 0.477
C7 -0.788 1.445 -0.292
O8 -1.430 1.202 -1.279
O9 -0.761 2.637 0.312
C10 -0.615 0.062 1.785
C11 -0.399 -1.281 2.409
C12 -1.737 -0.949 1.811
H13 1.370 -0.349 -3.725
H14 1.029 -1.665 -2.566
H15 -0.122 -0.289 -2.731
H16 1.620 -0.935 0.506
H17 -1.285 3.237 -0.234
H18 -0.729 0.906 2.451
H19 -0.318 -1.317 3.484
H20 0.213 -1.996 1.883
H21 -2.567 -0.758 2.471
H22 -1.990 -1.418 0.872

Relaxed:
atom x y z
C1 0.916 -0.603 -2.769
S2 1.816 0.307 -1.555
O3 3.160 -0.186 -1.519
O4 1.557 1.701 -1.767
C5 1.076 -0.168 -0.027
C6 -0.013 0.414 0.477
C7 -0.788 1.445 -0.292
O8 -1.430 1.202 -1.279
O9 -0.761 2.637 0.312
C10 -0.615 0.062 1.785
C11 -0.399 -1.281 2.409
C12 -1.737 -0.949 1.811
H13 1.370 -0.349 -3.725
H14 1.029 -1.665 -2.566
H15 -0.122 -0.289 -2.731
H16 1.620 -0.935 0.506
H17 -1.285 3.237 -0.234
H18 -0.729 0.906 2.451
H19 -0.318 -1.317 3.484
H20 0.213 -1.996 1.883
H21 -2.567 -0.758 2.471
H22 -1.990 -1.418 0.872